# Isomers, computed (gas phase, 298.15 K)

## C8H12N6O4 (±1.2 kJ/mol)

isomer	relative enthalpy (kJ/mol)
NCCCO[C@H](c1nncc(/C=N/O)n1)[N+](=O)[O-]	0
NCCCO[C@H](c1nncc(/C=N\O)n1)[N+](=O)[O-]	11

## C11H14F2N2O2 (±1.1 kJ/mol)

isomer	relative enthalpy (kJ/mol)
COC(=O)n1cc2c(c1)[C@H](N)C[C@H](C(F)F)C2	0
COC(=O)n1cc2c(c1)[C@H](N)C[C@@H](C(F)F)C2	2

## C14H13N (±3 kJ/mol)

isomer	relative enthalpy (kJ/mol)
CC(C)c1cccc2c(C#N)cccc12	0
Nc1ccccc1/C=C/c1ccccc1	41
C=Cc1ccccc1Nc1ccccc1	77
C#Cc1c(N(C)C)ccc2ccccc12	200

## C12H17F3N4OS (±1.3 kJ/mol)

isomer	relative enthalpy (kJ/mol)
C=C[C@H](c1nnns1)[C@H]1C[C@H](N(C)C)C[C@H]1OC(F)(F)F	0
C=C[C@H](c1nnns1)[C@H]1C[C@@H](N(C)C)C[C@H]1OC(F)(F)F	1
C=C[C@H](c1nnns1)[C@@H]1C[C@H](N(C)C)C[C@H]1OC(F)(F)F	2
C=C[C@H](c1nnns1)[C@H]1C[C@@H](N(C)C)C[C@@H]1OC(F)(F)F	4

## C7H11BrO (±0.8 kJ/mol)

isomer	relative enthalpy (kJ/mol)
C[C@H]1C[C@H](Br)CCC1=O	0
C[C@H]1C[C@@H](Br)CCC1=O	2

## C14H15BBrClFNO4 (±1.4 kJ/mol)

isomer	relative enthalpy (kJ/mol)
O=C(N[C@]1(B(O)O)C[C@H]2[C@H](Br)[C@](F)(Cl)O[C@H]2C1)c1ccccc1	0
O=C(N[C@]1(B(O)O)C[C@H]2[C@@H](C1)O[C@](F)(Cl)[C@H]2Br)c1ccccc1	2
O=C(N[C@]1(B(O)O)C[C@H]2[C@@H](C1)O[C@](F)(Cl)[C@@H]2Br)c1ccccc1	2